Conformers of CN(C)[C@@H]1CC[C@@H]([Si](C)(C)C)[C@@H]2SCN[C@H]21 (calculated, isolated molecules, atoms numbered as in the SMILES, hydrogens last, ±0.4 kJ/mol):

conformer	shape	ΔE (kJ/mol)
1	C1-N2-C4-C5 78°; C6-C7-Si8-C9 -162°; N2 on C4 equatorial; Si8 on C7 equatorial; S13 on C12 equatorial; N15 on C16 equatorial	0.0
2	C1-N2-C4-C5 -62°; C6-C7-Si8-C9 -43°; N2 on C4 equatorial; Si8 on C7 equatorial; S13 on C12 equatorial; N15 on C16 equatorial	3.2
3	C1-N2-C4-C5 -163°; C6-C7-Si8-C9 -161°; N2 on C4 equatorial; Si8 on C7 equatorial; S13 on C12 equatorial; N15 on C16 equatorial	9.8
4	C1-N2-C4-C5 -151°; C6-C7-Si8-C9 -162°; N2 on C4 equatorial; Si8 on C7 equatorial; S13 on C12 equatorial; N15 on C16 equatorial	13.5
5	C1-N2-C4-C5 156°; C6-C7-Si8-C9 76°; N2 on C4 equatorial; Si8 on C7 equatorial; S13 on C12 equatorial; N15 on C16 equatorial	13.8